## Calculated electron affinities of radicals (isolated molecules, 298.15 K, from a machine-learned potential, ±3 kJ/mol)

| radical | anion | electron affinity (kJ/mol) |
| --- | --- | --- |
| O=S(=O)([N]Cc1ccccc1)c1cccc(S)c1 | O=S(=O)([N-]Cc1ccccc1)c1cccc(S)c1 | 330 |
| O=S(=O)(NCc1ccccc1)c1cccc([S])c1 | O=S(=O)(NCc1ccccc1)c1cccc([S-])c1 | 275 |
| [CH2]C(=O)OC1CCN([N+](=O)[O-])CC1 | [CH2-]C(=O)OC1CCN([N+](=O)[O-])CC1 | 214 |
| [CH2]C(=O)c1ccncc1C1CC1 | [CH2-]C(=O)c1ccncc1C1CC1 | 228 |